# Bonds broken and formed (calculated, gas phase, 298.15 K, bond dissociation enthalpies in kJ/mol, ±2 kJ/mol)

CC(=O)Oc1ccc2cc(Br)oc2c1 + [H][H] → C + O=COc1ccc2cc(Br)oc2c1; broken C-C in CC(=O)Oc1ccc2cc(Br)oc2c1 393, H-H in [H][H] 435; formed C-H in C 438, C-H in O=COc1ccc2cc(Br)oc2c1 412; ΔH 828 - 850 = -22 kJ/mol

c1ccc(Cc2ccc[nH]2)cc1 + C → Cc1ccc[nH]1 + Cc1ccccc1; broken C-C in c1ccc(Cc2ccc[nH]2)cc1 414, C-H in C 438; formed C-C in Cc1ccc[nH]1 464, C-H in Cc1ccccc1 375; ΔH 852 - 839 = 13 kJ/mol

CC(C)(C)CC(=O)c1cccc(N)c1 + [H][H] → CC(C)(C)C + Nc1cccc(C=O)c1; broken C-C in CC(C)(C)CC(=O)c1cccc(N)c1 350, H-H in [H][H] 435; formed C-H in CC(C)(C)C 429, C-H in Nc1cccc(C=O)c1 381; ΔH 785 - 810 = -25 kJ/mol

OC(CF)CCl + O → OCC(O)CF + Cl; broken C-Cl in OC(CF)CCl 355, O-H in O 496; formed C-O in OCC(O)CF 402, Cl-H in Cl 431; ΔH 851 - 833 = 18 kJ/mol